Calculated bond lengths and angles (isolated molecules, atoms numbered as in the SMILES, hydrogens last)

C=C[C@@H](O/C=C/CO)C(=O)O:

bond: length (Å)
C1=C2: 1.330
C2-C3: 1.498
C3-O4: 1.409
O4-C5: 1.357
C5=C6: 1.335
C6-C7: 1.493
C7-O8: 1.423
C3-C9: 1.528
C9=O10: 1.198
C9-O11: 1.346
C1-H12: 1.082
C1-H13: 1.080
C2-H14: 1.083
C3-H15: 1.092
C5-H16: 1.081
C6-H17: 1.082
C7-H18: 1.094
C7-H19: 1.088
O8-H20: 0.960
O11-H21: 0.966

angle: value (degrees)
C1-C2-C3: 123.0
C2-C3-O4: 107.5
C2-C3-C9: 108.8
O4-C3-C9: 110.3
C3-O4-C5: 116.3
O4-C5-C6: 128.2
C5-C6-C7: 120.5
C6-C7-O8: 112.0
C3-C9-O10: 125.4
C3-C9-O11: 110.5
O10-C9-O11: 124.1

C=C[C@@H](O/C=C/CO)C(F)(F)F:

bond: length (Å)
C1=C2: 1.329
C2-C3: 1.498
C3-O4: 1.413
O4-C5: 1.359
C5=C6: 1.334
C6-C7: 1.494
C7-O8: 1.423
C3-C9: 1.523
C9-F10: 1.332
C9-F11: 1.335
C9-F12: 1.332
C1-H13: 1.082
C1-H14: 1.080
C2-H15: 1.083
C3-H16: 1.093
C5-H17: 1.082
C6-H18: 1.080
C7-H19: 1.088
C7-H20: 1.094
O8-H21: 0.960

angle: value (degrees)
C1-C2-C3: 123.0
C2-C3-O4: 112.2
C2-C3-C9: 111.4
O4-C3-C9: 104.7
C3-O4-C5: 117.2
O4-C5-C6: 128.6
C5-C6-C7: 120.4
C6-C7-O8: 112.2
C3-C9-F10: 112.0
C3-C9-F11: 109.9
C3-C9-F12: 111.2
F10-C9-F11: 107.9
F10-C9-F12: 107.9
F11-C9-F12: 107.7

C=C[C@@H](O/C=C/CO)[N+](=O)[O-]:

bond: length (Å)
C1=C2: 1.328
C2-C3: 1.494
C3-O4: 1.372
O4-C5: 1.369
C5=C6: 1.332
C6-C7: 1.495
C7-O8: 1.420
C3-N9: 1.541
N9=O10: 1.211
N9-O11: 1.221
C1-H12: 1.079
C1-H13: 1.079
C2-H14: 1.081
C3-H15: 1.091
C5-H16: 1.080
C6-H17: 1.082
C7-H18: 1.094
C7-H19: 1.088
O8-H20: 0.960

angle: value (degrees)
C1-C2-C3: 123.2
C2-C3-O4: 111.4
C2-C3-N9: 106.7
O4-C3-N9: 110.4
C3-O4-C5: 117.0
O4-C5-C6: 127.9
C5-C6-C7: 120.4
C6-C7-O8: 111.9
C3-N9-O10: 118.5
C3-N9-O11: 114.7
O10-N9-O11: 126.7

C=C[C@@H](O/C=C/CO)c1ccco1:

bond: length (Å)
C1=C2: 1.330
C2-C3: 1.501
C3-O4: 1.419
O4-C5: 1.356
C5=C6: 1.336
C6-C7: 1.493
C7-O8: 1.424
C3-C9: 1.498
C9:C10: 1.356
C10:C11: 1.432
C11:C12: 1.355
C12:O13: 1.361
O13:C9: 1.363
C1-H14: 1.080
C1-H15: 1.079
C2-H16: 1.083
C3-H17: 1.096
C5-H18: 1.082
C6-H19: 1.081
C7-H20: 1.089
C7-H21: 1.094
O8-H22: 0.960
C10-H23: 1.075
C11-H24: 1.075
C12-H25: 1.074

angle: value (degrees)
C1-C2-C3: 125.1
C2-C3-O4: 108.3
C2-C3-C9: 111.2
O4-C3-C9: 111.4
C3-O4-C5: 116.9
O4-C5-C6: 128.7
C5-C6-C7: 120.3
C6-C7-O8: 112.0
C3-C9-C10: 133.2
C3-C9-O13: 116.4
C10-C9-O13: 110.4
C9-C10-C11: 106.1
C10-C11-C12: 106.2
C11-C12-O13: 110.5

C=C[C@@H](O/C=C/COC)C(N)=O:

bond: length (Å)
C1=C2: 1.330
C2-C3: 1.502
C3-O4: 1.426
O4-C5: 1.362
C5=C6: 1.333
C6-C7: 1.489
C7-O8: 1.415
O8-C9: 1.409
C3-C10: 1.527
C10-N11: 1.351
C10=O12: 1.216
C1-H13: 1.081
C1-H14: 1.080
C2-H15: 1.083
C3-H16: 1.093
C5-H17: 1.082
C6-H18: 1.082
C7-H19: 1.097
C7-H20: 1.097
C9-H21: 1.086
C9-H22: 1.094
C9-H23: 1.095
N11-H24: 1.003
N11-H25: 1.003

angle: value (degrees)
C1-C2-C3: 125.1
C2-C3-O4: 106.4
C2-C3-C10: 111.9
O4-C3-C10: 112.5
C3-O4-C5: 116.2
O4-C5-C6: 128.0
C5-C6-C7: 120.4
C6-C7-O8: 108.9
C7-O8-C9: 111.3
C3-C10-N11: 114.9
C3-C10-O12: 120.7
N11-C10-O12: 124.3

C=C[C@@H](O/C=C/COC)OC(F)(F)F:

bond: length (Å)
C1=C2: 1.329
C2-C3: 1.489
C3-O4: 1.385
O4-C5: 1.369
C5=C6: 1.331
C6-C7: 1.497
C7-O8: 1.414
O8-C9: 1.411
C3-O10: 1.448
O10-C11: 1.339
C11-F12: 1.342
C11-F13: 1.320
C11-F14: 1.335
C1-H15: 1.082
C1-H16: 1.080
C2-H17: 1.082
C3-H18: 1.092
C5-H19: 1.081
C6-H20: 1.080
C7-H21: 1.097
C7-H22: 1.089
C9-H23: 1.092
C9-H24: 1.095
C9-H25: 1.086

angle: value (degrees)
C1-C2-C3: 122.0
C2-C3-O4: 107.8
C2-C3-O10: 110.9
O4-C3-O10: 105.7
C3-O4-C5: 118.1
O4-C5-C6: 128.5
C5-C6-C7: 120.7
C6-C7-O8: 112.9
C7-O8-C9: 112.5
C3-O10-C11: 117.4
O10-C11-F12: 112.6
O10-C11-F13: 108.1
O10-C11-F14: 113.2
F12-C11-F13: 108.1